# Reaction enthalpies from bond strengths (computed, gas phase, 298.15 K, bond dissociation enthalpies in kcal/mol, machine-learned potential, ±0.5 kcal/mol)

NC1(C=NO)CC1 + F (hydrogen fluoride) → ON=CF + NC1CC1 (aminocyclopropane); broken C-C in NC1(C=NO)CC1 99.6, F-H in F (hydrogen fluoride) 136.3; formed C-F in ON=CF 119.5, C-H in NC1CC1 (aminocyclopropane) 99.4; ΔH 235.9 - 218.9 = 17.0 kcal/mol

NC1(Cl)CCCC1 + Cl (hydrogen chloride) → ClCl (chlorine) + NC1CCCC1 (aminocyclopentane); broken Cl-C in NC1(Cl)CCCC1 83.0, Cl-H in Cl (hydrogen chloride) 103.0; formed Cl-Cl in ClCl (chlorine) 57.8, C-H in NC1CCCC1 (aminocyclopentane) 90.3; ΔH 186.0 - 148.1 = 37.9 kcal/mol